Calculated geometry and vibrations (isolated molecules, Å, at the energy minimum)

**CO[C@@H](c1ccccc1)c1cccs1, C12H12OS**

Frequencies (harmonic, cm-1): 16, 30, 58, 91, 144, 155, 203, 230, 282, 302, 364, 407, 446, 476, 543, 595, 626, 645, 667, 684, 710, 714, 758, 789, 837, 859, 874, 884, 914, 936, 989, 1003, 1006, 1018, 1050, 1058, 1098, 1102, 1148, 1172, 1186, 1188, 1197, 1224, 1227, 1243, 1323, 1330, 1351, 1369, 1400, 1477, 1479, 1486, 1498, 1516, 1533, 1576, 1634, 1654, 2975, 3003, 3068, 3146, 3167, 3182, 3193, 3204, 3205, 3218, 3224, 3253
Zero-point energy: 548 kJ/mol
Entropy at 298.15 K (vibrations below 60 cm^-1 counted as 60): 469.5 J/(mol K)
Rotational constants (GHz): 1.000, 0.450, 0.388

26
CO[C@@H](c1ccccc1)c1cccs1
C -1.40 2.70 -0.71
O -0.30 2.03 -0.11
C -0.15 0.71 -0.58
C 1.16 0.16 -0.05
C 1.80 0.75 1.03
C 2.98 0.19 1.53
C 3.52 -0.95 0.94
C 2.88 -1.53 -0.15
C 1.70 -0.98 -0.64
C -1.31 -0.16 -0.20
C -2.11 -0.91 -1.02
C -3.11 -1.63 -0.31
C -3.04 -1.41 1.04
S -1.77 -0.34 1.45
H -2.34 2.22 -0.44
H -1.30 2.71 -1.80
H -1.38 3.72 -0.34
H -0.10 0.71 -1.68
H 1.39 1.63 1.48
H 3.48 0.65 2.37
H 4.44 -1.38 1.32
H 3.29 -2.42 -0.62
H 1.19 -1.44 -1.48
H -1.99 -0.93 -2.09
H -3.84 -2.28 -0.77
H -3.68 -1.82 1.81

**FC(F)(F)c1nnc2c(n1)NCCC2, C7H7F3N4**

Frequencies (harmonic, cm-1): 24, 67, 98, 150, 156, 263, 289, 312, 335, 366, 443, 458, 472, 508, 520, 556, 589, 629, 671, 735, 744, 770, 816, 882, 892, 948, 977, 1033, 1076, 1101, 1134, 1184, 1194, 1212, 1229, 1245, 1276, 1302, 1356, 1373, 1386, 1391, 1421, 1474, 1482, 1495, 1522, 1549, 1602, 1637, 3020, 3036, 3056, 3105, 3114, 3119, 3628
Zero-point energy: 397 kJ/mol
Entropy at 298.15 K (vibrations below 60 cm^-1 counted as 60): 439.8 J/(mol K)
Rotational constants (GHz): 1.775, 0.403, 0.353

21
FC(F)(F)c1nnc2c(n1)NCCC2
F 3.32 2.58 -0.56
C 2.37 2.48 -1.49
F 2.90 1.83 -2.54
F 2.04 3.70 -1.89
C 1.18 1.70 -0.95
N 0.02 2.33 -0.92
N -1.03 1.64 -0.44
C -0.86 0.40 -0.05
C 0.42 -0.21 -0.10
N 1.46 0.46 -0.56
N 0.60 -1.47 0.34
C -0.49 -2.31 0.82
C -1.57 -1.44 1.46
C -2.04 -0.38 0.46
H 1.52 -1.85 0.23
H -0.08 -3.01 1.55
H -0.92 -2.88 -0.00
H -2.40 -2.07 1.77
H -1.16 -0.96 2.35
H -2.54 -0.86 -0.38
H -2.75 0.32 0.91

**N#Cc1nc(-c2ccccc2)co1, C10H6N2O**

Frequencies (harmonic, cm-1): 19, 83, 96, 162, 196, 297, 318, 405, 425, 457, 503, 565, 608, 628, 661, 703, 704, 724, 768, 798, 858, 938, 959, 980, 992, 1010, 1018, 1048, 1095, 1102, 1154, 1175, 1202, 1244, 1300, 1331, 1348, 1367, 1485, 1524, 1578, 1611, 1637, 1663, 2300, 3179, 3189, 3199, 3209, 3216, 3303
Zero-point energy: 361 kJ/mol
Entropy at 298.15 K (vibrations below 60 cm^-1 counted as 60): 415.1 J/(mol K)
Rotational constants (GHz): 2.768, 0.407, 0.355

19
N#Cc1nc(-c2ccccc2)co1
N -4.44 2.17 2.59
C -3.66 1.72 1.86
C -2.71 1.17 0.95
N -1.50 0.81 1.21
C -1.01 0.35 -0.01
C 0.35 -0.16 -0.16
C 1.19 -0.21 0.96
C 2.49 -0.70 0.83
C 2.96 -1.13 -0.41
C 2.12 -1.07 -1.52
C 0.83 -0.59 -1.40
C -2.00 0.47 -0.93
O -3.10 1.00 -0.33
H 0.82 0.12 1.91
H 3.13 -0.74 1.69
H 3.96 -1.51 -0.51
H 2.48 -1.41 -2.49
H 0.19 -0.55 -2.27
H -2.10 0.25 -1.98

**CCOc1cc(S)[nH]c1CCO, C8H13NO2S**

Frequencies (harmonic, cm-1): 37, 59, 82, 100, 114, 130, 170, 209, 230, 250, 275, 278, 309, 344, 360, 438, 488, 552, 566, 624, 668, 696, 786, 790, 832, 878, 933, 951, 966, 986, 1058, 1095, 1099, 1118, 1154, 1171, 1190, 1200, 1244, 1255, 1304, 1306, 1360, 1374, 1401, 1430, 1433, 1452, 1471, 1478, 1493, 1510, 1520, 1530, 1537, 1646, 2659, 3008, 3019, 3031, 3047, 3051, 3068, 3103, 3132, 3136, 3269, 3645, 3858
Zero-point energy: 538 kJ/mol
Entropy at 298.15 K (vibrations below 60 cm^-1 counted as 60): 487.1 J/(mol K)
Rotational constants (GHz): 0.817, 0.568, 0.343

25
CCOc1cc(S)[nH]c1CCO
C 2.38 -0.25 -3.14
C 0.98 -0.05 -2.61
O 1.01 -0.30 -1.21
C -0.19 -0.13 -0.58
C -1.46 0.15 -1.13
C -2.34 0.21 -0.06
S -4.04 0.60 -0.04
N -1.64 -0.02 1.08
C -0.31 -0.22 0.79
C 0.72 -0.50 1.83
C 0.68 0.48 2.99
O -0.56 0.27 3.69
H 3.07 0.44 -2.65
H 2.40 -0.06 -4.21
H 2.71 -1.27 -2.95
H 0.63 0.97 -2.79
H 0.28 -0.74 -3.09
H -1.73 0.29 -2.16
H -4.52 -0.65 -0.08
H -2.00 0.04 2.02
H 1.70 -0.45 1.36
H 0.61 -1.51 2.24
H 1.52 0.29 3.66
H 0.74 1.50 2.62
H -0.61 0.90 4.41

**CC(=O)NCC(=O)NCCCl, C6H11ClN2O2**

Frequencies (harmonic, cm-1): 36, 39, 68, 76, 99, 131, 153, 214, 248, 303, 327, 389, 444, 452, 495, 597, 634, 642, 682, 713, 794, 836, 876, 929, 977, 1000, 1035, 1062, 1073, 1114, 1150, 1219, 1254, 1283, 1307, 1320, 1346, 1382, 1406, 1407, 1471, 1474, 1480, 1488, 1494, 1557, 1587, 1724, 1746, 3058, 3068, 3085, 3100, 3128, 3139, 3156, 3160, 3169, 3515, 3658
Zero-point energy: 471 kJ/mol
Entropy at 298.15 K (vibrations below 60 cm^-1 counted as 60): 467.0 J/(mol K)
Rotational constants (GHz): 1.076, 0.803, 0.546

22
CC(=O)NCC(=O)NCCCl
C 2.48 -1.53 1.00
C 1.90 -0.23 0.51
O 2.10 0.18 -0.63
N 1.13 0.46 1.38
C 0.45 1.68 1.00
C -0.85 1.38 0.27
O -1.94 1.55 0.80
N -0.69 0.88 -0.98
C -1.82 0.31 -1.68
C -2.28 -1.00 -1.08
Cl -0.97 -2.22 -1.14
H 2.38 -1.65 2.08
H 3.52 -1.57 0.72
H 1.95 -2.34 0.50
H 0.89 0.03 2.26
H 0.21 2.26 1.89
H 1.12 2.25 0.36
H 0.25 0.64 -1.25
H -1.54 0.18 -2.72
H -2.65 1.01 -1.63
H -3.12 -1.40 -1.63
H -2.54 -0.87 -0.03

**CC(=O)N(C)c1cc(CC(=O)c2n[nH]nc2C(C)C)n[nH]1, C13H18N6O2**

Frequencies (harmonic, cm-1): 13, 16, 23, 44, 58, 90, 93, 115, 127, 141, 161, 176, 187, 210, 230, 237, 253, 278, 302, 317, 358, 365, 385, 403, 431, 438, 454, 556, 558, 579, 585, 617, 624, 636, 661, 684, 714, 722, 724, 760, 781, 848, 876, 907, 937, 953, 979, 1002, 1006, 1016, 1041, 1050, 1058, 1106, 1135, 1144, 1151, 1160, 1174, 1185, 1188, 1207, 1220, 1237, 1284, 1308, 1324, 1341, 1353, 1380, 1390, 1401, 1420, 1422, 1434, 1458, 1468, 1472, 1488, 1493, 1494, 1496, 1499, 1507, 1512, 1514, 1532, 1534, 1540, 1551, 1617, 1721, 1735, 3035, 3042, 3051, 3056, 3061, 3073, 3111, 3112, 3121, 3125, 3129, 3130, 3144, 3176, 3204, 3275, 3648, 3672
Zero-point energy: 835 kJ/mol
Entropy at 298.15 K (vibrations below 60 cm^-1 counted as 60): 623.7 J/(mol K)
Rotational constants (GHz): 0.561, 0.145, 0.138

39
CC(=O)N(C)c1cc(CC(=O)c2n[nH]nc2C(C)C)n[nH]1
C -1.88 -5.58 0.62
C -1.48 -4.32 1.34
O -1.99 -4.01 2.40
N -0.52 -3.53 0.75
C 0.13 -3.85 -0.52
C -0.08 -2.34 1.34
C 0.87 -1.45 0.87
C 0.90 -0.44 1.86
C 1.75 0.79 1.87
C 1.56 1.53 0.57
O 2.26 1.32 -0.40
C 0.44 2.48 0.49
N -0.26 2.85 1.57
N -1.16 3.66 1.08
N -1.14 3.87 -0.23
C -0.12 3.12 -0.65
C 0.31 3.06 -2.08
C 1.52 3.97 -2.31
C -0.84 3.43 -3.02
N 0.05 -0.69 2.85
N -0.54 -1.86 2.51
H -1.04 -6.26 0.51
H -2.29 -5.37 -0.36
H -2.65 -6.05 1.23
H 1.20 -3.92 -0.38
H -0.24 -4.79 -0.90
H -0.08 -3.07 -1.25
H 1.45 -1.50 -0.03
H 1.46 1.40 2.72
H 2.81 0.53 1.94
H -1.84 4.10 1.67
H 0.62 2.04 -2.27
H 1.84 3.91 -3.34
H 1.25 5.01 -2.09
H 2.34 3.68 -1.66
H -1.70 2.78 -2.87
H -0.51 3.34 -4.05
H -1.16 4.46 -2.85
H -1.24 -2.30 3.08